**Calculated enthalpies of homolysis of CC(=O)C1CO1 (acetyloxirane) (isolated molecules, 298.15 K, from a machine-learned potential, ±1.8 kJ/mol)**

bond: radicals formed, enthalpy of homolysis (kJ/mol)
C-C: [CH3] (methyl radical) + O=[C]C1CO1, 362.8
C-C: C[C]=O (acetyl radical) + [CH]1CO1, 370.7
C-H: [CH2]C(=O)C1CO1 + [H] (hydrogen atom), 400.6
C-H: CC(=O)[C]1CO1 + [H] (hydrogen atom), 410.4
C-H: CC(=O)C1[CH]O1 + [H] (hydrogen atom), 434.5